Electron affinities of radicals (calculated, gas phase, 298.15 K, from a machine-learned potential, ±0.5 kcal/mol)

{"radical": "[S]N1CCN(Br)CC1", "anion": "[S-]N1CCN(Br)CC1", "electron_affinity_kcal_per_mol": 36.7}
{"radical": "O=S(=O)([CH]O)NCO", "anion": "O=S(=O)([CH-]O)NCO", "electron_affinity_kcal_per_mol": 43.8}
{"radical": "COC(=O)[C]1CC(OC(C)=O)C(=O)O1", "anion": "COC(=O)[C-]1CC(OC(C)=O)C(=O)O1", "electron_affinity_kcal_per_mol": 44.4}
{"radical": "COC(=O)C1C[C](OC(C)=O)C(=O)O1", "anion": "COC(=O)C1C[C-](OC(C)=O)C(=O)O1", "electron_affinity_kcal_per_mol": 47.7}
{"radical": "C=C[CH]C(=O)CBr", "anion": "C=C[CH-]C(=O)CBr", "electron_affinity_kcal_per_mol": 50.3}
{"radical": "C=CCC(=O)[CH]Br", "anion": "C=CCC(=O)[CH-]Br", "electron_affinity_kcal_per_mol": 50.5}
{"radical": "[CH2]C(=O)OC1CC(C(=O)OC)OC1=O", "anion": "[CH2-]C(=O)OC1CC(C(=O)OC)OC1=O", "electron_affinity_kcal_per_mol": 51.5}
{"radical": "[CH2]C(=O)Nc1cnc(CO)cn1", "anion": "[CH2-]C(=O)Nc1cnc(CO)cn1", "electron_affinity_kcal_per_mol": 53.8}
{"radical": "CC(=O)Nc1cnc(C[O])cn1", "anion": "CC(=O)Nc1cnc(C[O-])cn1", "electron_affinity_kcal_per_mol": 55.3}
{"radical": "COC(=O)[CH]C(F)(F)F", "anion": "COC(=O)[CH-]C(F)(F)F", "electron_affinity_kcal_per_mol": 62.1}
{"radical": "CC([O])C(O)c1ccc(Cl)cc1", "anion": "CC([O-])C(O)c1ccc(Cl)cc1", "electron_affinity_kcal_per_mol": 67.1}
{"radical": "CC(O)C([O])c1ccc(Cl)cc1", "anion": "CC(O)C([O-])c1ccc(Cl)cc1", "electron_affinity_kcal_per_mol": 68.1}
{"radical": "CC(=O)[N]c1cnc(CO)cn1", "anion": "CC(=O)[N-]c1cnc(CO)cn1", "electron_affinity_kcal_per_mol": 75.6}
{"radical": "O=S(=O)(CO)[N]CO", "anion": "O=S(=O)(CO)[N-]CO", "electron_affinity_kcal_per_mol": 84.9}
{"radical": "[O]CS(=O)(=O)NCO", "anion": "O=S(=O)(C[O-])NCO", "electron_affinity_kcal_per_mol": 88.6}